**Bonds broken and formed (computed, isolated molecules, 298.15 K, bond dissociation enthalpies in kJ/mol, ±3 kJ/mol)**

O=C(C=CCc1ccccc1)C[N+](=O)[O-] + O (water) -> O=C(C=CO)C[N+](=O)[O-] + Cc1ccccc1 (toluene): ΔH -1.2 kJ/mol
  broken: C-C in O=C(C=CCc1ccccc1)C[N+](=O)[O-] 378.1, O-H in O (water) 496.4
  formed: C-O in O=C(C=CO)C[N+](=O)[O-] 501.0, C-H in Cc1ccccc1 (toluene) 374.7